Reaction enthalpies from bond strengths, calculated (isolated molecules, 298.15 K, bond dissociation enthalpies in kJ/mol, machine-learned potential, ±2 kJ/mol):

CC(=O)OC(O)CC(=O)CC1CO1 + O (water) -> O=C(CC(O)O)CC1CO1 + CC(=O)O (acetic acid)
Broken: C-O in CC(=O)OC(O)CC(=O)CC1CO1 381, O-H in O (water) 496
Formed: C-O in O=C(CC(O)O)CC1CO1 416, O-H in CC(=O)O (acetic acid) 457
ΔH = 877 - 873 = 4 kJ/mol

CC(=O)NN1CCC(CO)CC1=O + Br (hydrogen bromide) -> CC(=O)Br + NN1CCC(CO)CC1=O
Broken: C-N in CC(=O)NN1CCC(CO)CC1=O 319, Br-H in Br (hydrogen bromide) 365
Formed: C-Br in CC(=O)Br 290, N-H in NN1CCC(CO)CC1=O 346
ΔH = 684 - 636 = 48 kJ/mol